# Enthalpies of isomers (calculated, gas phase, 298.15 K)

## C6H10O5S (±0.02 eV)

isomer	enthalpy above the lowest of these (eV)
COC(=O)COC(=O)OCSC	0.465
C[S@](=O)[C@@H](CCC(=O)O)C(=O)O	0.000

## C5H12BNO2 (±0.018 eV)

isomer	enthalpy above the lowest of these (eV)
CC(C)(C)BC[N+](=O)[O-]	5.974
COC(=O)BCN(C)C	4.166
CC(=O)OBCN(C)C	2.355
CC(=O)OCBN(C)C	2.189
COC(=O)CBN(C)C	2.136
CN(C)BCCC(=O)O	1.778
CN(C)[C@H]1C[C@H]1B(O)O	0.867
CC(C)CC(=N)B(O)O	0.000

## C7H13NOS2 (±0.02 eV)

isomer	enthalpy above the lowest of these (eV)
CC(=O)NCSSCC1CC1	0.585
NC(=O)CSSCC1CCC1	0.380
CS[C@H]1CCN(SC)C(=O)C1	0.371
C=C(C)CSSCNC(C)=O	0.180
NC(=O)[C@H]1CCCSCSC1	0.000

## C11H14N2O (±0.01 eV)

isomer	enthalpy above the lowest of these (eV)
NC(=O)[C@H]1CC[C@H]1c1ccc(N)cc1	0.039
NC(=O)[C@H]1CC[C@@H]1c1ccc(N)cc1	0.000